Bonds broken and formed, calculated (gas phase, 298.15 K, bond dissociation enthalpies in kJ/mol, machine-learned potential, ±2 kJ/mol)

C=CC1CN(C=O)CCO1 + O -> O=CO + C=CC1CNCCO1; broken C-N in C=CC1CN(C=O)CCO1 392.0, O-H in O 496.4; formed C-O in O=CO 456.8, N-H in C=CC1CNCCO1 396.3; ΔH 888.4 - 853.1 = 35.3 kJ/mol

C=CC1CN(CC)CCO1 + OO -> O + C=C(O)C1CN(CC)CCO1; broken H-C in C=CC1CN(CC)CCO1 458.5, O-O in OO 209.5; formed H-O in O 496.4, C-O in C=C(O)C1CN(CC)CCO1 466.2; ΔH 668.0 - 962.6 = -294.6 kJ/mol